# Isomers (calculated, isolated molecules, 298.15 K, ±0.3 kcal/mol)

## C17H17NO

| isomer | relative enthalpy (kcal/mol) |
| --- | --- |
| O=C(Cc1ccc2ncccc2c1)[C@@H]1CC[C@H]2C[C@H]21 | 0.7 |
| O=C(Cc1ccc2ncccc2c1)[C@@H]1CC[C@@H]2C[C@@H]21 | 0.0 |

## C10H13NOS

| isomer | relative enthalpy (kcal/mol) |
| --- | --- |
| C=C[C@@H](N/C=C/c1ccco1)SC | 1.5 |
| C=C[C@@H](N/C=C\c1ccco1)SC | 0.0 |